Conformers (calculated, gas phase, atoms numbered as in the SMILES, hydrogens last, ±0.1 kcal/mol)

**CP(C)OCc1nncn1/C=C(\F)c1cncnn1**

conformer: shape | relative energy (kcal/mol)
- 1: C1-P2-O4-C5 167°; P2-O4-C5-C6 79°; O4-C5-C6-N7 -122°; C9-N10-C11-C12 -11°; C11-C12-C14-C15 177° | 0.00
- 2: C1-P2-O4-C5 169°; P2-O4-C5-C6 80°; O4-C5-C6-N7 -123°; C9-N10-C11-C12 -8°; C11-C12-C14-C15 179° | 0.02
- 3: C1-P2-O4-C5 -147°; P2-O4-C5-C6 166°; O4-C5-C6-N7 126°; C9-N10-C11-C12 6°; C11-C12-C14-C15 179° | 0.32
- 4: C1-P2-O4-C5 -143°; P2-O4-C5-C6 -177°; O4-C5-C6-N7 -124°; C9-N10-C11-C12 -6°; C11-C12-C14-C15 -176° | 0.75

**C#CCC[C@@H](C)C(N)=O**

- 1: C2-C3-C4-C5 -56°; C3-C4-C5-C6 -178°; C4-C5-C7-N8 105°; C5-C7-N8-H19 -171° | 0.00
- 2: C2-C3-C4-C5 58°; C3-C4-C5-C6 62°; C4-C5-C7-N8 109°; C5-C7-N8-H19 -176° | 1.80
- 3: C2-C3-C4-C5 -177°; C3-C4-C5-C6 178°; C4-C5-C7-N8 131°; C5-C7-N8-H19 4° | 1.86

**C#CC[C@@H](/C=C\C=C)OC=C**

- 1: C2-C3-C4-C5 73°; C3-C4-C5-C6 -102°; C5-C6-C7-C8 -180°; C3-C4-O9-C10 80°; C4-O9-C10-C11 -1° | 0.00
- 2: C2-C3-C4-C5 -56°; C3-C4-C5-C6 -102°; C5-C6-C7-C8 -180°; C3-C4-O9-C10 164°; C4-O9-C10-C11 1° | 0.24
- 3: C2-C3-C4-C5 67°; C3-C4-C5-C6 -112°; C5-C6-C7-C8 -179°; C3-C4-O9-C10 171°; C4-O9-C10-C11 -173° | 0.57
- 4: C2-C3-C4-C5 176°; C3-C4-C5-C6 -113°; C5-C6-C7-C8 179°; C3-C4-O9-C10 168°; C4-O9-C10-C11 -175° | 1.42
- 5: C2-C3-C4-C5 67°; C3-C4-C5-C6 83°; C5-C6-C7-C8 -178°; C3-C4-O9-C10 80°; C4-O9-C10-C11 -1° | 1.86

**CC[C@@H]1CCc2ccc(OC(F)(F)F)cc2C1**

- 1: C1-C2-C3-C4 -69°; C8-C9-O10-C11 93°; C9-O10-C11-F12 60° | 0.00
- 2: C1-C2-C3-C4 -177°; C8-C9-O10-C11 180°; C9-O10-C11-F12 -180° | 0.44
- 3: C1-C2-C3-C4 -177°; C8-C9-O10-C11 0°; C9-O10-C11-F12 61° | 0.52
- 4: C1-C2-C3-C4 -66°; C8-C9-O10-C11 0°; C9-O10-C11-F12 -180° | 0.62

**C=CCC/C=C\OC(F)(F)F**

- 1: C1-C2-C3-C4 118°; C2-C3-C4-C5 -64°; C3-C4-C5-C6 -117°; C5-C6-O7-C8 -180°; C6-O7-C8-F9 61° | 0.00
- 2: C1-C2-C3-C4 -118°; C2-C3-C4-C5 66°; C3-C4-C5-C6 -112°; C5-C6-O7-C8 174°; C6-O7-C8-F9 60° | 0.07
- 3: C1-C2-C3-C4 118°; C2-C3-C4-C5 -179°; C3-C4-C5-C6 -115°; C5-C6-O7-C8 -179°; C6-O7-C8-F9 -180° | 0.12
- 4: C1-C2-C3-C4 -122°; C2-C3-C4-C5 -67°; C3-C4-C5-C6 114°; C5-C6-O7-C8 -170°; C6-O7-C8-F9 180° | 0.24
- 5: C1-C2-C3-C4 0°; C2-C3-C4-C5 176°; C3-C4-C5-C6 115°; C5-C6-O7-C8 180°; C6-O7-C8-F9 -60° | 0.36

**CN(C)/C=C\[C@@H]1COCN1**

- 1: C1-N2-C4-C5 155°; C4-C5-C6-C7 -163° | 0.00
- 2: C1-N2-C4-C5 -149°; C4-C5-C6-C7 -105° | 1.76
- 3: C1-N2-C4-C5 153°; C4-C5-C6-C7 90° | 2.32
- 4: C1-N2-C4-C5 168°; C4-C5-C6-C7 -43° | 2.34